**Geometry and vibrations, computed (gas phase, Å, at the energy minimum)**

CC(C)c1c(O)cccc1[C@H](NN)N[C@H]1CC[C@H](/C=N\O)[C@H](C)C1, C18H30N4O2

54
C18H30N4O2
H -0.23 2.46 1.51
H 2.44 -1.71 -1.13
H 2.39 2.50 3.52
O -5.55 -3.21 -0.96
N 3.00 -1.09 -0.55
H 0.18 3.62 2.76
H 2.37 4.02 1.76
N 2.13 -0.57 0.44
C 2.13 1.57 -2.03
C 1.84 1.66 -0.67
H -0.90 -3.97 0.35
C 3.17 3.72 -2.00
N -5.26 -3.89 0.24
H 0.04 -1.91 0.14
H -2.18 0.16 0.38
C -3.27 -2.40 0.21
H 3.68 4.53 -2.50
N 0.23 -0.15 -0.90
H -3.91 -1.64 -0.24
H -3.90 -3.98 1.67
H -1.85 -2.52 1.83
H 1.81 0.69 -2.57
C -2.46 -1.76 1.33
H 0.03 4.15 1.08
H -0.98 -0.22 1.62
O 3.21 4.97 0.04
C 2.20 2.82 0.06
H -6.39 -3.61 -1.21
C -1.55 -4.17 -0.50
C -1.56 -0.65 0.80
H -2.07 -1.03 -1.87
H -0.78 -2.18 -2.18
C 2.42 2.07 2.52
C 2.79 2.59 -2.69
H -3.01 -3.23 -1.74
H 3.01 2.50 -3.75
H -3.14 -1.36 2.09
H 3.34 -0.35 -1.16
C 2.86 3.83 -0.64
H 3.65 5.57 -0.57
H 2.71 -0.21 1.18
C -4.17 -3.47 0.75
H -2.21 -4.99 -0.23
H 1.83 1.15 2.56
C 0.37 3.34 1.73
H 3.45 1.81 2.30
C 1.87 3.09 1.52
C -2.36 -2.94 -0.91
C -1.45 -1.81 -1.41
C 1.19 0.47 0.01
C -0.63 -1.17 -0.30
H -0.33 0.57 -1.34
H 0.72 0.80 0.94
H -0.93 -4.50 -1.32

Frequencies (harmonic, cm-1): 10, 23, 37, 53, 60, 75, 84, 110, 118, 125, 156, 165, 175, 189, 211, 216, 221, 223, 261, 267, 271, 284, 288, 296, 321, 347, 357, 371, 381, 397, 417, 428, 435, 463, 472, 517, 536, 545, 564, 583, 593, 608, 634, 658, 704, 730, 761, 767, 783, 806, 825, 838, 862, 878, 902, 905, 913, 916, 919, 934, 942, 957, 965, 975, 992, 1000, 1010, 1017, 1036, 1074, 1082, 1091, 1104, 1116, 1142, 1145, 1155, 1160, 1161, 1178, 1180, 1189, 1206, 1219, 1240, 1248, 1268, 1277, 1295, 1302, 1308, 1318, 1324, 1330, 1337, 1346, 1355, 1368, 1371, 1383, 1384, 1387, 1398, 1403, 1408, 1413, 1419, 1421, 1422, 1481, 1484, 1491, 1495, 1498, 1501, 1503, 1509, 1513, 1513, 1514, 1522, 1536, 1632, 1651, 1692, 1706, 3000, 3002, 3025, 3032, 3034, 3038, 3040, 3056, 3060, 3068, 3072, 3076, 3083, 3095, 3104, 3110, 3111, 3114, 3116, 3125, 3158, 3162, 3194, 3211, 3425, 3511, 3555, 3572, 3843, 3846
Zero-point energy: 1249 kJ/mol
Entropy at 298.15 K (vibrations below 60 cm^-1 counted as 60): 693.7 J/(mol K)
Rotational constants (GHz): 0.506, 0.100, 0.095

CN(C)[C@H]1C[C@H]1/C=C/c1cccnc1, C12H16N2

30
C12H16N2
N 1.30 -1.98 0.89
C 1.74 0.49 0.59
C 2.88 -0.28 -0.04
H 3.88 0.10 0.10
C -2.17 3.16 -0.82
C 2.16 -0.86 1.13
C -1.55 1.91 -0.84
H 2.68 -0.84 2.09
H -1.70 3.97 -0.28
C -3.40 1.18 -2.19
H 0.66 -2.17 2.91
H -3.93 0.42 -2.75
H 0.17 -0.25 -0.72
H -4.84 2.73 -2.60
C 2.07 -3.21 0.86
C 0.26 -2.04 1.90
H 2.57 -3.42 1.82
C -0.29 1.73 -0.13
H 2.01 1.35 1.19
C -2.20 0.90 -1.55
H -0.32 -1.12 1.88
H 2.68 -0.74 -1.00
C 0.47 0.62 -0.15
N -3.32 3.46 -1.44
H 0.05 2.58 0.45
H -0.41 -2.88 1.68
H -1.79 -0.10 -1.59
H 2.83 -3.15 0.08
C -3.91 2.47 -2.11
H 1.41 -4.05 0.64

Frequencies (harmonic, cm-1): 18, 45, 66, 84, 128, 166, 218, 250, 253, 262, 294, 310, 357, 390, 403, 447, 482, 532, 608, 615, 650, 720, 768, 809, 837, 854, 864, 893, 939, 943, 966, 992, 1002, 1027, 1034, 1041, 1056, 1063, 1069, 1125, 1128, 1134, 1137, 1176, 1201, 1209, 1225, 1252, 1261, 1274, 1292, 1322, 1331, 1368, 1397, 1416, 1441, 1455, 1468, 1491, 1495, 1504, 1506, 1518, 1521, 1615, 1636, 1702, 2947, 2951, 3044, 3078, 3080, 3126, 3129, 3140, 3144, 3154, 3164, 3173, 3176, 3189, 3207, 3241
Zero-point energy: 676 kJ/mol
Entropy at 298.15 K (vibrations below 60 cm^-1 counted as 60): 484.0 J/(mol K)
Rotational constants (GHz): 1.672, 0.281, 0.259

CN(C)[C@H]1C[C@@H]1/C=C/c1cccnc1, C12H16N2

30
C12H16N2
H -2.10 -0.05 -0.24
H 3.35 1.41 1.32
C -1.24 -4.49 -0.84
H -0.63 3.19 -0.30
C -2.61 -4.71 -0.75
C 0.26 1.21 -0.72
C 1.82 3.61 1.66
H 2.61 4.36 1.56
H -3.01 -5.72 -0.80
H -1.42 1.82 0.62
H 1.98 3.08 2.61
H 0.29 -2.99 -0.81
C -1.31 -0.73 -0.53
H 3.94 2.77 0.34
C -1.68 -2.14 -0.61
C -0.77 -3.19 -0.76
H 0.86 4.11 1.70
H 0.68 -0.87 -1.17
C -0.55 2.19 0.09
C -0.11 -0.21 -0.83
H -0.56 -5.32 -0.96
C -3.03 -2.49 -0.52
N 1.86 2.71 0.52
H 0.80 1.06 1.42
C 0.79 1.76 0.58
C 3.14 2.03 0.43
H -3.77 -1.71 -0.39
H 0.75 1.63 -1.59
H 3.16 1.39 -0.45
N -3.50 -3.73 -0.59

Frequencies (harmonic, cm-1): 20, 41, 62, 90, 108, 157, 204, 219, 254, 263, 292, 310, 384, 403, 420, 451, 475, 521, 530, 624, 672, 720, 783, 799, 838, 859, 882, 934, 942, 957, 967, 988, 992, 1002, 1041, 1061, 1064, 1068, 1093, 1099, 1113, 1124, 1135, 1149, 1201, 1205, 1231, 1246, 1260, 1277, 1319, 1323, 1336, 1348, 1374, 1428, 1440, 1451, 1466, 1491, 1500, 1504, 1507, 1518, 1522, 1615, 1636, 1704, 2946, 2951, 3046, 3077, 3079, 3124, 3128, 3136, 3150, 3154, 3157, 3158, 3176, 3188, 3207, 3243
Zero-point energy: 675 kJ/mol
Entropy at 298.15 K (vibrations below 60 cm^-1 counted as 60): 487.2 J/(mol K)
Rotational constants (GHz): 2.213, 0.237, 0.223

CN(C)[C@H]1C[C@@H]1/C=C\c1cccnc1, C12H16N2

30
C12H16N2
H 0.39 1.71 2.47
H 1.15 -2.73 1.66
H -2.00 -0.83 1.04
H 2.70 1.86 -1.82
C 0.52 -1.98 1.21
C 1.60 1.82 -1.95
C 0.09 1.73 1.43
H -0.81 2.29 1.21
H 0.99 4.36 -1.58
N 0.89 2.42 -0.83
C 1.25 3.81 -0.68
H 1.86 -0.51 1.79
H -3.72 -4.09 -1.15
H 0.22 -4.34 -0.01
C 0.94 -0.71 1.25
H 1.35 2.34 -2.87
H -3.97 -1.85 -0.10
H -0.43 0.27 -0.14
C -0.71 -2.49 0.57
H 0.69 4.24 0.16
H 2.32 3.95 -0.48
C 0.31 0.46 0.62
C -2.88 -3.62 -0.65
H 1.31 0.77 -2.05
C 1.14 1.69 0.38
N -1.74 -4.32 -0.63
C -1.92 -1.79 0.55
C -3.01 -2.36 -0.07
H 2.18 1.64 0.71
C -0.70 -3.75 -0.03

Frequencies (harmonic, cm-1): 21, 43, 65, 99, 108, 191, 202, 236, 251, 273, 309, 316, 380, 402, 432, 472, 490, 515, 572, 633, 691, 727, 745, 796, 808, 828, 878, 924, 947, 955, 976, 986, 994, 1006, 1042, 1052, 1061, 1066, 1081, 1120, 1124, 1126, 1137, 1153, 1200, 1202, 1225, 1244, 1256, 1263, 1296, 1309, 1324, 1367, 1412, 1435, 1440, 1466, 1468, 1491, 1499, 1504, 1507, 1516, 1522, 1612, 1636, 1691, 2948, 2952, 3036, 3079, 3081, 3127, 3130, 3138, 3144, 3157, 3164, 3176, 3187, 3195, 3209, 3240
Zero-point energy: 676 kJ/mol
Entropy at 298.15 K (vibrations below 60 cm^-1 counted as 60): 482.0 J/(mol K)
Rotational constants (GHz): 1.489, 0.300, 0.291

CC(=O)N(C)Cc1ccc(F)cc1, C10H12FNO

25
C10H12FNO
C 0.82 -0.76 -3.27
O -1.65 -1.36 1.77
C 0.85 -0.65 1.00
H 1.83 -0.34 1.36
H -0.51 2.32 1.90
C -0.19 -1.39 -2.57
H 0.61 -1.62 1.42
C -1.37 -0.17 1.84
C -0.17 -1.36 -1.19
C -2.40 0.84 2.30
C 0.19 1.70 1.35
H -2.05 1.41 3.15
F 0.81 -0.79 -4.61
H 2.63 0.37 -3.22
H -0.96 -1.84 -0.62
N -0.13 0.30 1.52
H 1.19 1.89 1.73
C 1.86 -0.10 -2.63
H 0.17 1.99 0.29
H -2.65 1.53 1.49
H -3.29 0.29 2.58
H 2.67 0.43 -0.72
C 0.86 -0.70 -0.51
C 1.86 -0.08 -1.24
H -0.98 -1.90 -3.12

Frequencies (harmonic, cm-1): 26, 48, 63, 83, 116, 154, 207, 219, 273, 343, 364, 408, 424, 438, 476, 496, 569, 592, 608, 645, 717, 763, 782, 835, 850, 869, 940, 963, 994, 999, 1035, 1040, 1058, 1111, 1154, 1163, 1178, 1229, 1240, 1264, 1308, 1322, 1345, 1384, 1396, 1447, 1456, 1468, 1481, 1487, 1502, 1508, 1541, 1552, 1644, 1659, 1716, 3024, 3053, 3055, 3086, 3125, 3140, 3173, 3175, 3176, 3194, 3216, 3216
Zero-point energy: 536 kJ/mol
Entropy at 298.15 K (vibrations below 60 cm^-1 counted as 60): 468.7 J/(mol K)
Rotational constants (GHz): 1.727, 0.416, 0.381

C=C[C@H]1CCC[C@H]1C(C)(C)C, C11H20

31
C11H20
H 0.48 0.82 -2.03
H -1.99 -1.67 0.36
H -0.61 0.26 2.98
C 0.48 -2.47 -1.00
C 0.30 -0.25 -2.09
H -1.99 -0.22 -0.62
H 0.75 -3.03 -0.10
H -1.06 2.03 -0.43
H -0.74 -0.42 -2.35
C 0.69 -0.97 -0.80
H 2.79 -1.12 -1.34
H -1.18 1.86 2.53
C -2.20 0.20 1.51
H 0.51 3.85 -0.70
C 0.73 3.02 -0.05
C -0.97 0.86 2.15
C -0.12 2.01 0.12
H -2.91 0.95 1.15
H 0.91 -0.64 -2.91
H 1.68 3.04 0.48
C 2.18 -0.72 -0.52
C -1.65 -0.64 0.33
C -0.12 -0.54 0.44
C 0.10 0.87 1.05
H -0.56 -2.69 -1.24
H 1.10 -2.83 -1.83
H 2.39 0.35 -0.44
H 1.10 0.96 1.48
H -2.74 -0.42 2.22
H 2.49 -1.21 0.40
H 0.18 -1.23 1.24

Frequencies (harmonic, cm-1): 48, 78, 100, 134, 194, 226, 229, 264, 279, 302, 314, 338, 352, 378, 394, 454, 534, 588, 665, 721, 777, 816, 851, 865, 912, 928, 942, 951, 952, 958, 985, 1013, 1027, 1035, 1042, 1060, 1073, 1082, 1136, 1197, 1218, 1237, 1250, 1258, 1291, 1293, 1306, 1316, 1326, 1337, 1343, 1371, 1391, 1398, 1402, 1429, 1469, 1487, 1494, 1494, 1495, 1502, 1513, 1515, 1523, 1528, 1688, 2981, 3020, 3023, 3034, 3045, 3055, 3063, 3067, 3090, 3092, 3096, 3099, 3104, 3106, 3108, 3117, 3133, 3136, 3141, 3230
Zero-point energy: 753 kJ/mol
Entropy at 298.15 K (vibrations below 60 cm^-1 counted as 60): 449.5 J/(mol K)
Rotational constants (GHz): 1.381, 0.960, 0.716